Calculated bond lengths and angles (isolated molecules, atoms numbered as in the SMILES, hydrogens last):

**CC[C@H]1CN(S)CCO1**

| bond | length (Å) |
| --- | --- |
| C1-C2 | 1.521 |
| C2-C3 | 1.513 |
| C3-C4 | 1.519 |
| C4-N5 | 1.461 |
| N5-S6 | 1.690 |
| N5-C7 | 1.460 |
| C7-C8 | 1.515 |
| C8-O9 | 1.414 |
| O9-C3 | 1.421 |

| angle | value (degrees) |
| --- | --- |
| C1-C2-C3 | 112.5 |
| C2-C3-C4 | 112.1 |
| C2-C3-O9 | 107.8 |
| C4-C3-O9 | 110.1 |
| C3-C4-N5 | 109.9 |
| C4-N5-S6 | 113.9 |
| C4-N5-C7 | 110.7 |
| S6-N5-C7 | 113.9 |
| N5-C7-C8 | 109.0 |
| C7-C8-O9 | 111.1 |
| C8-O9-C3 | 111.0 |

**CC[C@H]1CN(SC)CCO1**

| bond | length (Å) |
| --- | --- |
| C1-C2 | 1.521 |
| C2-C3 | 1.513 |
| C3-C4 | 1.520 |
| C4-N5 | 1.460 |
| N5-S6 | 1.687 |
| S6-C7 | 1.809 |
| N5-C8 | 1.458 |
| C8-C9 | 1.516 |
| C9-O10 | 1.415 |
| O10-C3 | 1.421 |

| angle | value (degrees) |
| --- | --- |
| C1-C2-C3 | 112.5 |
| C2-C3-C4 | 112.3 |
| C2-C3-O10 | 107.7 |
| C4-C3-O10 | 110.0 |
| C3-C4-N5 | 109.6 |
| C4-N5-S6 | 115.6 |
| C4-N5-C8 | 111.0 |
| S6-N5-C8 | 115.6 |
| N5-S6-C7 | 105.0 |
| N5-C8-C9 | 108.7 |
| C8-C9-O10 | 111.1 |
| C9-O10-C3 | 111.0 |

**CC[C@H]1CN(c2ccccc2)CCO1**

| bond | length (Å) |
| --- | --- |
| C1-C2 | 1.521 |
| C2-C3 | 1.514 |
| C3-C4 | 1.519 |
| C4-N5 | 1.453 |
| N5-C6 | 1.411 |
| C6:C7 | 1.402 |
| C7:C8 | 1.385 |
| C8:C9 | 1.393 |
| C9:C10 | 1.386 |
| C10:C11 | 1.394 |
| N5-C12 | 1.461 |
| C12-C13 | 1.512 |
| C13-O14 | 1.414 |
| O14-C3 | 1.420 |
| C11:C6 | 1.397 |

| angle | value (degrees) |
| --- | --- |
| C1-C2-C3 | 112.6 |
| C2-C3-C4 | 111.9 |
| C2-C3-O14 | 107.7 |
| C4-C3-O14 | 110.4 |
| C3-C4-N5 | 110.2 |
| C4-N5-C6 | 116.5 |
| C4-N5-C12 | 110.4 |
| C6-N5-C12 | 115.2 |
| N5-C6-C7 | 119.2 |
| N5-C6-C11 | 122.6 |
| C7-C6-C11 | 118.2 |
| C6-C7-C8 | 120.9 |
| C7-C8-C9 | 120.7 |
| C8-C9-C10 | 118.9 |